## Conformers (computed, gas phase, atoms numbered as in the SMILES, hydrogens last, ±0.004 eV)

### O=C1OC[C@H](c2ccccc2)[C@@H]1[N+](=O)[O-]

{"conformer": "1", "shape": "C4-C5-C6-C7 -180°; C5-C12-N13-O14 117°", "relative_energy_ev": 0.000}
{"conformer": "2", "shape": "C4-C5-C6-C7 151°; C5-C12-N13-O14 89°", "relative_energy_ev": 0.056}

### C[C@H]1C[C@@H](C#Cc2ncns2)O[C@H](O)[C@@]1(O)C(F)(F)F

{"conformer": "1", "shape": "O12-C13-O14-H30 72°; C13-C15-O16-H31 -39°; C13-C15-C17-F18 -47°; C1 on C2 equatorial; C5 on C4 equatorial; O14 on C13 axial; O16 on C15 equatorial; C17 on C15 axial; hydrogen bond O16-H···O14 2.07 Å", "relative_energy_ev": 0.000}
{"conformer": "2", "shape": "O12-C13-O14-H30 72°; C13-C15-O16-H31 -39°; C13-C15-C17-F18 -167°; C1 on C2 equatorial; C5 on C4 equatorial; O14 on C13 axial; O16 on C15 equatorial; C17 on C15 axial; hydrogen bond O16-H···O14 2.06 Å", "relative_energy_ev": 0.008}
{"conformer": "3", "shape": "O12-C13-O14-H30 51°; C13-C15-O16-H31 43°; C13-C15-C17-F18 -75°; C1 on C2 axial; C5 on C4 axial; O14 on C13 equatorial; O16 on C15 axial; C17 on C15 equatorial; hydrogen bond O16-H···O14 2.25 Å", "relative_energy_ev": 0.034}
{"conformer": "4", "shape": "O12-C13-O14-H30 50°; C13-C15-O16-H31 43°; C13-C15-C17-F18 45°; C1 on C2 axial; C5 on C4 axial; O14 on C13 equatorial; O16 on C15 axial; C17 on C15 equatorial; hydrogen bond O16-H···O14 2.25 Å", "relative_energy_ev": 0.035}
{"conformer": "5", "shape": "O12-C13-O14-H30 61°; C13-C15-O16-H31 41°; C13-C15-C17-F18 49°; hydrogen bond O16-H···O14 2.04 Å", "relative_energy_ev": 0.061}

### CN(C)[C@H]1C[C@H]2CNCOC[C@H]2[C@H](B(O)O)C1

{"conformer": "1", "shape": "C1-N2-C4-C5 -72°; C12-C13-B14-O15 -157°; C13-B14-O15-H37 -177°; C13-B14-O16-H38 -3°; N2 on C4 equatorial; C7 on C6 equatorial; C11 on C12 axial; B14 on C13 axial", "relative_energy_ev": 0.000}
{"conformer": "2", "shape": "C1-N2-C4-C5 -70°; C12-C13-B14-O15 -156°; C13-B14-O15-H37 4°; C13-B14-O16-H38 177°; N2 on C4 equatorial; C7 on C6 equatorial; C11 on C12 axial; B14 on C13 axial", "relative_energy_ev": 0.010}
{"conformer": "3", "shape": "C1-N2-C4-C5 -59°; C12-C13-B14-O15 -120°; C13-B14-O15-H37 1°; C13-B14-O16-H38 -5°; hydrogen bond O16-H···O10 1.88 Å", "relative_energy_ev": 0.044}
{"conformer": "4", "shape": "C1-N2-C4-C5 -70°; C12-C13-B14-O15 -159°; C13-B14-O15-H37 -177°; C13-B14-O16-H38 177°; N2 on C4 equatorial; C7 on C6 equatorial; C11 on C12 axial; B14 on C13 axial", "relative_energy_ev": 0.125}
{"conformer": "5", "shape": "C1-N2-C4-C5 72°; C12-C13-B14-O15 -161°; C13-B14-O15-H37 -177°; C13-B14-O16-H38 176°; N2 on C4 equatorial; C7 on C6 equatorial; C11 on C12 axial; B14 on C13 axial", "relative_energy_ev": 0.146}

### CN(C)[C@H]1C[C@H]2CNCOC[C@@H]2[C@@H](B(O)O)C1

{"conformer": "1", "shape": "C1-N2-C4-C5 71°; C12-C13-B14-O15 -130°; C13-B14-O15-H37 2°; C13-B14-O16-H38 178°; N2 on C4 equatorial; C7 on C6 equatorial; C11 on C12 equatorial; B14 on C13 equatorial", "relative_energy_ev": 0.000}
{"conformer": "2", "shape": "C1-N2-C4-C5 179°; C12-C13-B14-O15 -136°; C13-B14-O15-H37 4°; C13-B14-O16-H38 178°; N2 on C4 equatorial; C7 on C6 equatorial; C11 on C12 equatorial; B14 on C13 equatorial", "relative_energy_ev": 0.013}
{"conformer": "3", "shape": "C1-N2-C4-C5 -180°; C12-C13-B14-O15 -134°; C13-B14-O15-H37 -177°; C13-B14-O16-H38 178°; N2 on C4 equatorial; C7 on C6 equatorial; C11 on C12 equatorial; B14 on C13 equatorial", "relative_energy_ev": 0.114}
{"conformer": "4", "shape": "C1-N2-C4-C5 -54°; C12-C13-B14-O15 -152°; C13-B14-O15-H37 -176°; C13-B14-O16-H38 177°; N2 on C4 equatorial; C7 on C6 equatorial; C11 on C12 equatorial; B14 on C13 equatorial", "relative_energy_ev": 0.179}
{"conformer": "5", "shape": "C1-N2-C4-C5 57°; C12-C13-B14-O15 -143°; C13-B14-O15-H37 4°; C13-B14-O16-H38 -4°; N2 on C4 equatorial; C7 on C6 equatorial; C11 on C12 equatorial; B14 on C13 equatorial", "relative_energy_ev": 0.195}